Deprotonation enthalpies (computed, gas phase, 298.15 K, from a machine-learned potential, ±1.9 kJ/mol)

C#CCN=CC[N+](=O)[O-]:

ion formed	atom	deprotonation enthalpy (kJ/mol)
C#CCN=C[CH-][N+](=O)[O-]	C	1387
[C-]#CCN=CC[N+](=O)[O-]	C	1528

CSCN(C)C(C)=O:

ion formed	atom	deprotonation enthalpy (kJ/mol)
[CH2-]C(=O)N(C)CSC	C	1544

C[Si](C)(C)C(O)CCl:

ion formed	atom	deprotonation enthalpy (kJ/mol)
C[Si](C)(C)C([O-])CCl	O	1520

NCc1ccc(O)o1:

ion formed	atom	deprotonation enthalpy (kJ/mol)
NCc1ccc([O-])o1	O	1412
[NH-]Cc1ccc(O)o1	N	1641

NC(=O)CCCBr:

ion formed	atom	deprotonation enthalpy (kJ/mol)
[NH-]C(=O)CCCBr	N	1486
NC(=O)[CH-]CCBr	C	1527

NCCOCc1cccs1:

ion formed	atom	deprotonation enthalpy (kJ/mol)
[NH-]CCOCc1cccs1	N	1638